Distorted molecules: calculated positions (Å) and forces (meV/Å, ±9); atoms in the order of the SMILES, hydrogens last

## CS(=O)(=O)[C@H]1C[C@@H]1/C=C/CF

Energy above the relaxed shape: 6822 meV

atom x y z Fx Fy Fz
C1 3.027 1.742 -0.751 -3380 1539 -1461
S2 2.076 0.010 -0.807 6480 2953 -2544
O3 2.258 -0.396 -2.332 -1949 692 5359
O4 2.876 -0.662 0.256 -2453 -158 -1624
C5 0.437 0.524 -0.202 4371 -1588 -1599
C6 -0.481 0.867 -1.321 -833 5758 -1530
C7 -0.403 -0.433 -0.916 -5725 -3760 6032
C8 -1.620 -0.915 0.168 -1262 1255 -18817
C9 -1.492 -1.009 1.326 -1727 -3524 12892
C10 -2.766 -1.693 2.201 9514 -649 -1072
F11 -3.028 -0.762 2.996 -2884 3542 4350
H12 4.119 1.747 -1.033 -1473 -423 39
H13 2.874 2.088 0.310 236 -325 -1086
H14 2.253 2.568 -1.536 2708 -2512 2347
H15 0.551 0.756 0.866 -707 -47 -685
H16 -1.212 1.615 -0.920 153 -1120 -789
H17 -0.108 1.070 -2.337 163 373 763
H18 -0.142 -1.197 -1.562 1063 -1279 -885
H19 -2.512 -1.131 -0.588 1407 32 2318
H20 -0.584 -0.692 1.735 1049 8 1483
H21 -3.371 -1.980 1.515 -4964 -921 -4258
H22 -2.409 -2.625 2.635 215 153 764

## CC(=O)C[C@H]1O[C@H]1[C@@H]1CO1

Energy above the relaxed shape: 5046 meV

atom x y z Fx Fy Fz
C1 -0.288 -0.986 -2.592 6697 155 4714
C2 -0.190 0.271 -1.514 -19607 -24549 1290
O3 0.471 1.038 -1.543 18686 21935 -1074
C4 -1.274 -0.005 -0.381 -3026 -1621 778
C5 -1.276 1.037 0.716 1306 -985 -139
O6 -1.605 0.609 2.064 510 -246 -1152
C7 -0.192 0.772 1.722 -1477 4175 1274
C8 0.836 -0.234 1.921 260 1672 -7582
C9 2.000 -0.176 0.967 1403 2479 773
O10 1.096 -1.101 0.731 -2801 -2771 522
H11 -1.220 -1.176 -2.830 -4338 -696 -2005
H12 0.530 -0.699 -3.242 -667 -373 -1091
H13 0.131 -1.983 -2.001 -1079 2584 -1232
H14 -1.319 -1.169 0.176 425 3458 -2073
H15 -2.295 0.155 -0.902 1362 -741 428
H16 -1.630 2.063 0.362 828 -1266 1063
H17 0.123 1.757 2.152 48 -931 -49
H18 1.014 -0.616 2.789 702 -2578 5049
H19 2.946 -0.535 1.302 750 -101 395
H20 2.061 0.605 0.221 16 403 113

## C=C[C@H](O/C=C/[Si](C)(C)C)SC

Energy above the relaxed shape: 153 meV

atom x y z Fx Fy Fz
C1 2.635 -3.433 0.739 1 8 34
C2 1.940 -3.156 -0.361 -1 77 -84
C3 0.951 -2.044 -0.494 512 1308 -1745
O4 0.960 -1.278 0.687 24 -22 -173
C5 0.469 -0.008 0.630 -6 18 74
C6 -0.086 0.635 -0.402 -20 33 -35
Si7 -0.672 2.389 -0.264 -17 0 -12
C8 -0.335 3.040 1.454 20 2 25
C9 0.221 3.439 -1.526 -7 29 -9
C10 -2.507 2.456 -0.612 12 -12 -15
S11 -0.701 -2.697 -0.904 63 67 -41
C12 -0.970 -3.738 0.540 -4 4 10
H13 3.325 -4.264 0.755 -2 -5 -2
H14 2.534 -2.835 1.632 2 2 -4
H15 2.045 -3.764 -1.251 -7 -3 -6
H16 1.233 -1.355 -1.438 -567 -1465 1984
H17 0.596 0.454 1.601 4 -14 -18
H18 -0.224 0.111 -1.341 -13 -5 3
H19 -0.864 2.464 2.215 5 7 -8
H20 0.730 3.021 1.693 -15 -2 -6
H21 -0.670 4.076 1.532 -2 -5 3
H22 -0.123 4.474 -1.491 6 -26 0
H23 1.297 3.435 -1.349 6 1 2
H24 0.049 3.066 -2.537 2 0 8
H25 -2.731 2.062 -1.605 1 2 12
H26 -3.065 1.863 0.113 -5 -2 3
H27 -2.878 3.482 -0.570 -3 8 1
H28 -1.982 -4.124 0.451 6 1 0
H29 -0.265 -4.565 0.569 5 -5 0
H30 -0.890 -3.147 1.448 -2 0 2

## CN(C)COCOCB(O)O

Energy above the relaxed shape: 339 meV

atom x y z Fx Fy Fz
C1 -3.053 -1.356 0.564 677 -1629 -177
N2 -2.236 -0.657 -0.383 -605 702 -964
C3 -1.486 -1.545 -1.234 1389 106 1187
C4 -1.483 0.414 0.148 -433 -1804 1096
O5 -0.553 -0.170 1.118 531 1942 -375
C6 0.293 0.867 1.599 1044 -2064 1066
O7 1.220 1.368 0.687 452 -535 -498
C8 2.209 0.381 0.264 -995 -168 182
B9 3.082 1.025 -0.876 540 -2154 676
O10 2.846 2.239 -1.306 -1435 2714 -105
O11 4.082 0.263 -1.425 226 768 -467
H12 -3.756 -2.026 0.028 394 378 325
H13 -2.432 -1.968 1.264 -433 192 -353
H14 -3.599 -0.665 1.139 -792 862 719
H15 -2.142 -2.205 -1.750 -512 -537 -401
H16 -0.747 -2.138 -0.625 -543 219 -582
H17 -0.919 -0.958 -1.947 58 49 -234
H18 -0.961 0.923 -0.620 687 378 -749
H19 -2.130 1.113 0.670 -145 91 191
H20 -0.254 1.714 1.924 -784 799 290
H21 0.822 0.391 2.474 -389 512 -762
H22 2.782 0.042 1.133 49 113 -34
H23 1.668 -0.509 -0.112 258 302 95
H24 2.088 2.658 -0.820 1112 -692 -639
H25 4.555 0.788 -2.100 -346 -542 517